## Calculated conformers (isolated molecules, atoms numbered as in the SMILES, hydrogens last, ±0.1 kcal/mol)

### O=C(O)C[C@@H](O)/C=C\C(=O)C(F)F

conformer,shape,relative energy (kcal/mol)
1,O1-C2-O3-H14 -1°; O1-C2-C4-C5 -9°; C2-C4-C5-O6 61°; C4-C5-O6-H18 -63°; C4-C5-C7-C8 82°; hydrogen bond O6-H···O1 2.08 Å,0.00
2,O1-C2-O3-H14 1°; O1-C2-C4-C5 11°; C2-C4-C5-O6 -61°; C4-C5-O6-H18 58°; C4-C5-C7-C8 81°; hydrogen bond O6-H···O1 2.09 Å,0.66
3,O1-C2-O3-H14 0°; O1-C2-C4-C5 2°; C2-C4-C5-O6 175°; C4-C5-O6-H18 -166°; C4-C5-C7-C8 172°; hydrogen bond O6-H···O10 1.99 Å,2.16
4,O1-C2-O3-H14 0°; O1-C2-C4-C5 38°; C2-C4-C5-O6 68°; C4-C5-O6-H18 -162°; C4-C5-C7-C8 169°; hydrogen bond O6-H···O10 2.05 Å,2.87

### CS[C@@](N)(Cl)c1ccc(C#C[C@@H]2CCCSC2)nc1[N+](=O)[O-]

conformer,shape,relative energy (kcal/mol)
1,C1-S2-C3-N4 -57°; S2-C3-N4-H26 179°; S2-C3-C6-C7 -61°; N18-C19-N20-O21 92°; C11 on C12 equatorial,0.00
2,C1-S2-C3-N4 -170°; S2-C3-N4-H26 58°; S2-C3-C6-C7 15°; N18-C19-N20-O21 119°; hydrogen bond N4-H···O21 2.06 Å,2.55
3,C1-S2-C3-N4 47°; S2-C3-N4-H26 -180°; S2-C3-C6-C7 11°; N18-C19-N20-O21 117°; hydrogen bond N4-H···O21 1.95 Å,4.16
4,C1-S2-C3-N4 -57°; S2-C3-N4-H26 53°; S2-C3-C6-C7 -64°; N18-C19-N20-O21 -97°,4.54
5,C1-S2-C3-N4 -180°; S2-C3-N4-H26 53°; S2-C3-C6-C7 -134°; N18-C19-N20-O21 -115°; hydrogen bond N4-H···O21 2.08 Å,4.71

### CS[C@@](N)(Cl)c1ccc(C#C[C@H]2CCCSC2)nc1[N+](=O)[O-]

conformer,shape,relative energy (kcal/mol)
1,C1-S2-C3-N4 -55°; S2-C3-N4-H26 179°; S2-C3-C6-C7 -61°; N18-C19-N20-O21 91°; C11 on C12 equatorial,0.00
2,C1-S2-C3-N4 68°; S2-C3-N4-H26 -56°; S2-C3-C6-C7 -58°; N18-C19-N20-O21 109°; C11 on C12 equatorial; hydrogen bond N4-H···O21 2.12 Å,0.67
3,C1-S2-C3-N4 -55°; S2-C3-N4-H26 -39°; S2-C3-C6-C7 -67°; N18-C19-N20-O21 -67°; C11 on C12 equatorial; hydrogen bond N4-H···O22 2.18 Å,0.71
4,C1-S2-C3-N4 65°; S2-C3-N4-H26 174°; S2-C3-C6-C7 -64°; N18-C19-N20-O21 -95°,1.67
5,C1-S2-C3-N4 -56°; S2-C3-N4-H26 55°; S2-C3-C6-C7 96°; N18-C19-N20-O21 -110°; C11 on C12 equatorial,1.91